Calculated positions (Å), displacements from the relaxed shape (Å), forces (eV/Å, ±0.009) and work on the way back, half of force times distance (eV), distorted molecules. Atoms in the order of the SMILES, hydrogens last

**FC[C@@H](Cl)CCl**

Positions:
F1 1.810 -0.708 0.368
C2 0.531 -0.876 0.797
C3 -0.343 0.337 0.394
Cl4 0.219 1.801 1.213
C5 -0.277 0.614 -1.066
Cl6 -0.992 -0.731 -2.006
H7 0.495 -1.009 1.900
H8 0.085 -1.809 0.363
H9 -1.350 0.127 0.699
H10 0.714 0.718 -1.422
H11 -0.847 1.520 -1.286

Displacements:
F1 0.016 0.009 -0.008
C2 0.037 0.002 -0.014
C3 -0.002 0.025 -0.009
Cl4 -0.002 0.025 -0.050
C5 0.004 0.000 0.015
Cl6 0.028 -0.010 -0.001
H7 -0.009 -0.026 0.007
H8 -0.007 -0.031 0.016
H9 0.020 -0.016 -0.014
H10 -0.033 0.000 -0.012
H11 -0.007 0.006 0.024

Forces:
F1 0.307 -0.034 -0.077
C2 -1.637 -0.391 0.615
C3 1.120 -1.261 0.409
Cl4 0.042 0.206 0.263
C5 -1.125 0.348 -0.672
Cl6 -0.089 0.044 0.068
H7 0.301 0.285 -0.641
H8 0.527 0.861 0.066
H9 -0.499 0.040 0.215
H10 0.953 0.155 -0.139
H11 0.097 -0.255 -0.107

Work:
F1 -0.003
C2 0.035
C3 0.019
Cl4 0.004
C5 0.007
Cl6 0.001
H7 0.007
H8 0.015
H9 0.007
H10 0.015
H11 0.002

Sum of the work: 0.110 eV. Energy above the relaxed shape: 0.111 eV

**CC(=O)/C=C(\O)CCl**

Positions:
C1 0.377 2.288 1.159
C2 -0.406 1.235 0.409
O3 -1.574 1.443 0.058
C4 0.288 -0.014 0.087
C5 -0.340 -0.972 -0.548
O6 -1.566 -0.910 -0.966
C7 0.226 -2.357 -0.919
Cl8 1.919 -2.609 -0.336
H9 1.208 2.657 0.501
H10 0.826 1.876 2.045
H11 -0.290 3.084 1.394
H12 1.331 -0.190 0.454
H13 -1.870 -0.008 -0.719
H14 -0.400 -3.117 -0.521
H15 0.257 -2.448 -2.034

Displacements:
C1 0.006 -0.007 0.019
C2 -0.030 0.010 0.011
O3 -0.032 0.024 0.027
C4 -0.023 0.006 -0.032
C5 -0.015 0.034 0.012
O6 0.007 -0.011 0.032
C7 -0.017 -0.016 0.010
Cl8 0.031 0.013 0.007
H9 0.036 -0.022 -0.007
H10 -0.007 -0.007 0.008
H11 0.017 -0.018 -0.006
H12 0.005 -0.022 0.004
H13 0.004 -0.016 0.000
H14 -0.003 0.003 0.000
H15 0.005 -0.015 -0.022

Forces:
C1 0.559 -0.222 -1.233
C2 0.514 -0.114 -0.092
O3 0.189 -0.105 0.048
C4 2.183 1.759 1.869
C5 0.646 -3.201 -1.043
O6 -1.428 0.166 -0.565
C7 1.074 1.430 -0.889
Cl8 -0.729 -0.006 -0.193
H9 -0.741 -0.306 0.561
H10 0.154 -0.176 0.351
H11 -0.312 0.643 0.235
H12 -1.228 0.317 -0.497
H13 -0.408 0.296 0.050
H14 -0.398 -0.592 0.400
H15 -0.074 0.112 0.997

Work:
C1 0.009
C2 0.009
O3 0.004
C4 0.050
C5 0.066
O6 0.015
C7 0.025
Cl8 0.012
H9 0.012
H10 -0.001
H11 0.009
H12 0.008
H13 0.003
H14 0.000
H15 0.012

Sum of the work: 0.232 eV. Energy above the relaxed shape: 0.230 eV

**C#CCC/N=C/OC**

Positions:
C1 1.053 1.562 -2.254
C2 1.414 1.325 -1.129
C3 1.797 1.043 0.252
C4 0.576 0.888 1.159
N5 -0.173 -0.296 0.794
C6 -1.299 -0.095 0.257
O7 -2.102 -1.073 -0.173
C8 -1.583 -2.393 -0.012
H9 0.752 1.767 -3.252
H10 2.383 0.124 0.287
H11 2.427 1.852 0.625
H12 -0.030 1.800 1.106
H13 1.026 0.737 2.493
H14 -1.749 0.881 0.085
H15 -2.339 -3.054 -0.420
H16 -0.645 -2.497 -0.552
H17 -1.409 -2.606 1.039

Displacements:
C1 0.000 0.000 0.000
C2 0.000 0.000 0.000
C3 0.000 0.000 0.000
C4 0.000 0.000 0.000
N5 0.000 0.000 0.000
C6 0.000 0.000 0.000
O7 0.000 0.000 0.000
C8 0.000 0.000 0.000
H9 0.000 0.000 0.000
H10 0.000 0.000 0.000
H11 0.000 0.000 0.000
H12 0.000 0.000 0.000
H13 0.103 -0.035 0.307
H14 0.000 0.000 0.000
H15 0.000 0.000 0.000
H16 0.000 0.000 0.000
H17 0.000 0.000 0.000

Forces:
C1 -0.001 0.001 0.005
C2 -0.094 0.002 -0.016
C3 0.163 -0.069 0.348
C4 1.011 -0.607 3.203
N5 0.273 0.134 0.250
C6 -0.070 0.045 0.033
O7 0.059 0.069 0.000
C8 0.010 -0.045 -0.008
H9 0.008 -0.002 0.015
H10 -0.007 0.023 -0.007
H11 -0.019 -0.031 -0.011
H12 0.077 -0.045 0.292
H13 -1.387 0.513 -4.113
H14 -0.019 0.002 0.000
H15 0.001 0.004 0.005
H16 -0.005 0.004 0.000
H17 -0.001 0.002 0.006

Work:
C1 0.000
C2 0.000
C3 0.000
C4 0.000
N5 0.000
C6 0.000
O7 0.000
C8 0.000
H9 0.000
H10 0.000
H11 0.000
H12 0.000
H13 0.712
H14 0.000
H15 0.000
H16 0.000
H17 0.000

Sum of the work: 0.712 eV. Energy above the relaxed shape: 0.971 eV